**Geometry, calculated (gas phase, Å, at the energy minimum)**

12
C5H5ClO
C -1.31 -0.46 -0.53
C -2.38 0.09 -0.61
Cl 0.53 0.31 2.34
C 0.01 -1.09 -0.45
C 0.95 1.01 0.76
H 1.88 1.56 0.86
H 0.03 -1.77 0.40
O 2.12 -0.12 -0.96
C 1.13 -0.08 -0.28
H 0.14 1.67 0.48
H 0.23 -1.67 -1.35
H -3.33 0.56 -0.67

Structure: C#CCC(=O)CCl

14
C5H7NO
H -0.72 -2.36 -1.55
H 0.41 -1.57 0.51
H -1.01 -0.59 0.76
C 0.09 1.96 2.09
C 1.10 1.03 -0.20
O 0.06 0.03 -2.09
C -0.41 -1.08 -0.02
H -2.06 -1.62 -1.06
H 2.06 0.55 -0.00
N -1.21 -2.06 -0.72
H -0.32 2.33 3.00
H 1.27 1.84 -0.90
C 0.20 0.00 -0.89
C 0.55 1.54 1.06

Structure: C#CCC(=O)CN

16
C5H6N2O3
N 2.26 1.06 1.04
C -0.72 -0.39 -1.59
H -0.55 -1.14 -2.36
C -3.19 -0.54 -0.60
C 0.08 0.12 0.82
O 1.37 -1.15 -0.72
N 1.27 0.27 1.62
O 1.89 1.88 0.21
H -0.39 1.09 0.68
H -4.17 -0.60 -0.20
O 3.38 0.90 1.45
H -0.56 0.59 -2.05
H 1.72 -0.59 1.89
C 0.34 -0.54 -0.52
C -2.08 -0.47 -1.06
H -0.62 -0.49 1.39

Structure: C#CCC(=O)CN[N+](=O)[O-]

16
C6H5F3O2
C -1.05 0.22 0.53
H 1.75 0.02 1.15
C -0.68 1.91 -1.05
O -0.16 1.20 -0.03
H -1.83 0.71 1.11
C 1.34 -1.47 -0.26
H 1.62 -1.61 1.83
H -1.49 -0.39 -0.26
F -1.02 1.14 -2.09
F -1.78 2.57 -0.69
F 0.23 2.78 -1.45
H 1.48 -2.33 -2.35
C 1.21 -0.93 1.09
O -0.78 -1.21 2.38
C -0.24 -0.68 1.44
C 1.40 -1.93 -1.37

Structure: C#CCC(=O)COC(F)(F)F

24
C7H11O5P
C -0.86 -2.91 0.35
H -1.40 -2.46 1.19
H 0.62 1.60 -0.34
H 3.74 4.16 0.72
O -1.48 0.09 0.34
O 0.59 -0.35 -1.07
P -0.95 -0.60 -0.83
C 1.44 0.26 1.12
H 2.17 0.89 -0.78
H -1.22 -3.91 0.16
C 1.21 0.68 -0.32
C 3.15 3.37 1.11
H -3.20 0.18 -3.34
H 0.20 -2.92 0.56
H 0.69 1.75 2.39
C -2.97 -0.29 -2.38
O -1.55 -0.20 -2.22
C 1.68 1.38 2.11
H -3.48 0.24 -1.58
C 2.48 2.48 1.58
O -1.12 -2.16 -0.85
H 2.14 0.96 3.00
O 1.41 -0.89 1.47
H -3.28 -1.33 -2.40

Structure: C#CCC(=O)COP(=O)(OC)OC

27
C10H16O
H -0.14 -3.06 1.21
H 0.24 0.00 3.32
H -1.36 2.87 -1.69
C -0.71 2.07 -3.52
C -0.79 0.85 0.10
H 2.41 -1.51 0.67
O -0.65 1.90 0.68
C -0.90 -0.47 0.84
H 1.90 -0.44 2.90
H 1.13 0.95 2.13
C 0.45 -0.98 1.40
H -1.59 -0.32 1.67
C 0.20 -2.37 1.98
H 1.14 -1.71 -0.53
C -0.79 1.97 -4.72
H -0.85 1.90 -5.77
H -1.31 -1.23 0.17
H -1.85 0.40 -1.68
C -0.63 2.15 -2.06
H -0.15 0.05 -1.77
H 1.73 -0.09 -0.12
H 1.12 -2.77 2.41
C 1.49 -1.07 0.29
H -0.55 -2.34 2.77
C 0.96 -0.06 2.50
C -0.87 0.79 -1.41
H 0.35 2.52 -1.77

Structure: C#CCCC(=O)CC(C)(C)C